Reaction energies, computed (gas phase, 298.15 K, ±0.6 kcal/mol)

reaction: type | ΔH (kcal/mol)
Cc1cnccc1S + chlorine (ClCl) -> Sc1ccncc1CCl + hydrogen chloride (Cl): chlorination of a saturated carbon | -27.1
Cc1cnccc1S + chlorine (ClCl) -> Cc1c(S)ccnc1Cl + hydrogen chloride (Cl): chlorination of the aromatic ring | -30.6
Fc1cnccc1Br + chlorine (ClCl) -> Fc1cnc(Cl)cc1Br + hydrogen chloride (Cl): chlorination of the aromatic ring | -29.2
Fc1cnccc1Br + nitric acid (O[N+](=O)[O-]) -> O=[N+]([O-])c1cc(Br)c(F)cn1 + water (O): nitration of the aromatic ring with nitric acid | -26.6